Calculated tautomeric equilibria (gas phase, 298.15 K, machine-learned potential, ±1.9 kJ/mol)

tautomer A,tautomer B,ΔH (A to B) (kJ/mol),ΔG (A to B) (kJ/mol)
CC(C)CC=CC[N+](=O)[O-],CC(C)CC=CC=[N+]([O-])O,26.9,26.9
CC=CCC(=O)OO,CC=CC=C(O)OO,90.2,87.9
CCCC=CCC(=O)OC,CCCC=CC=C(O)OC,86.8,87.9
CCCC=CCC(=O)OO,CCCC=CC=C(O)OO,96.0,92.7